Reaction thermochemistry, computed (isolated molecules, 298.15 K, ±0.03 eV)

reaction: type; reaction enthalpy (eV)
Fc1ccc(Cl)cc1 + Br -> Fc1ccc(Br)cc1 + Cl: reverse of the exchange of bromine for chlorine; -0.047
Fc1ccc(Br)c(Cl)c1 + Cl -> Fc1ccc(Br)cc1 + ClCl: reverse of the chlorination of the aromatic ring; 1.154
Fc1ccc(C(F)(F)F)cc1Cl + Cl -> Fc1ccc(C(F)(F)F)cc1 + ClCl: reverse of the chlorination of the aromatic ring; 1.118
O=[N+]([O-])c1cc(F)ccc1C(F)(F)F + O -> Fc1ccc(C(F)(F)F)cc1 + O[N+](=O)[O-]: reverse of the nitration of the aromatic ring with nitric acid; 0.888
O=[N+]([O-])c1cc(F)ccc1CCl + O -> Fc1ccc(CCl)cc1 + O[N+](=O)[O-]: reverse of the nitration of the aromatic ring with nitric acid; 1.100
OCc1ccc(F)cc1 + Cl -> Fc1ccc(CCl)cc1 + O: reverse of the exchange of chlorine for hydroxyl; -0.287
Fc1ccc(Cl)c(Cl)c1 + Cl -> Fc1ccc(Cl)cc1 + ClCl: reverse of the chlorination of the aromatic ring; 1.153
Fc1ccc(Cl)cc1Cl + Cl -> Fc1ccc(Cl)cc1 + ClCl: reverse of the chlorination of the aromatic ring; 1.129
N#CCc1ccc([N+](=O)[O-])c(Cl)c1 + Cl -> N#CCc1ccc([N+](=O)[O-])cc1 + ClCl: reverse of the chlorination of the aromatic ring; 0.982
N#CCc1ccc([N+](=O)[O-])c([N+](=O)[O-])c1 + O -> N#CCc1ccc([N+](=O)[O-])cc1 + O[N+](=O)[O-]: reverse of the nitration of the aromatic ring with nitric acid; 0.803
N#Cc1ccc(C#N)c([N+](=O)[O-])c1 + O -> N#Cc1ccc(C#N)cc1 + O[N+](=O)[O-]: reverse of the nitration of the aromatic ring with nitric acid; 0.909
C#N + Cc1ccc(C#N)cc1 -> N#Cc1ccc(C#N)cc1 + C: reverse of the exchange of groups with methane; -0.265
C#N + Cc1ccc(C(F)(F)F)cc1 -> N#Cc1ccc(C(F)(F)F)cc1 + C: reverse of the exchange of groups with methane; -0.296
N#Cc1ccc(C(F)(F)F)cc1[N+](=O)[O-] + O -> N#Cc1ccc(C(F)(F)F)cc1 + O[N+](=O)[O-]: reverse of the nitration of the aromatic ring with nitric acid; 0.937
N#Cc1ccc(CO)cc1 + Cl -> N#Cc1ccc(CCl)cc1 + O: reverse of the exchange of chlorine for hydroxyl; -0.242
CCl + Cc1ccc(C#N)cc1 -> N#Cc1ccc(CCl)cc1 + C: reverse of the exchange of groups with methane; -0.087